# Calculated tautomeric equilibria (isolated molecules, 298.15 K, ±2 kJ/mol)

| tautomer A | tautomer B | ΔH (A to B) (kJ/mol) | ΔG (A to B) (kJ/mol) |
| --- | --- | --- | --- |
| C=CC=Cc1ccc(O)c([N+](=O)[O-])n1 | C=CC=CC1=NC([N+](=O)[O-])C(=O)C=C1 | 112 | 107 |
| C=CC=Cc1ccc(O)c([N+](=O)[O-])n1 | C=CCC=C1C=CC(=O)C([N+](=O)[O-])=N1 | 107 | 102 |
| C=CCC(N)=NO | C=CCC(=N)NO | 45 | 46 |
| C=CCC(N)=NO | C=CCC(N)N=O | 106 | 103 |
| COCC(=O)NCNC(C)=O | COC=C(O)NCN=C(C)O | 165 | 170 |
| COCC(=O)NCNC(C)=O | COCC(O)=NCNC(C)=O | 65 | 69 |
| COCC(=O)NCNC(C)=O | COC=C(O)NCNC(C)=O | 114 | 117 |
| COCC(=O)NCNC(C)=O | C=C(O)NCNC(=O)COC | 106 | 115 |
| O=[N+]([O-])c1nc2ccc(S)cc2[nH]1 | O=[N+]([O-])c1nc2c([nH]1)CC(=S)C=C2 | 82 | 84 |
| O=[N+]([O-])c1nc2ccc(S)cc2[nH]1 | O=[N+]([O-])c1nc2c([nH]1)=CC(=S)CC=2 | 125 | 126 |
| O=[N+]([O-])c1nc2ccc(S)cc2[nH]1 | O=[N+]([O-])C1=NC2=CCC(=S)CC2=N1 | 169 | 171 |
| O=[N+]([O-])c1nc2ccc(S)cc2[nH]1 | O=[N+]([O-])c1nc2c([nH]1)C=CC(=S)C2 | 82 | 85 |
| C=Cc1ccc(C(N)=O)s1 | C=Cc1ccc(C(=N)O)s1 | 48 | 49 |
| CC(=O)Oc1cc(CN)[nH]n1 | C=C(O)Oc1cc(CN)n[nH]1 | 123 | 124 |
| CC(=O)Oc1cc(CN)[nH]n1 | CC(=O)Oc1cc(CN)n[nH]1 | 8 | 8 |
| CC(=O)Oc1cc(CN)[nH]n1 | C=C(O)Oc1cc(CN)[nH]n1 | 95 | 99 |